Bond lengths and angles, computed (gas phase, atoms numbered as in the SMILES, hydrogens last):

O=S(=O)(N[C@H]1CC[C@H]2C[C@H]3CC[C@@H]3O[C@H]2C1)c1ccccc1:

bond: length (Å)
O1=S2: 1.426
S2=O3: 1.426
S2-N4: 1.631
N4-C5: 1.470
C5-C6: 1.521
C6-C7: 1.524
C7-C8: 1.530
C8-C9: 1.545
C9-C10: 1.509
C10-C11: 1.548
C11-C12: 1.566
C12-C13: 1.530
C13-O14: 1.403
O14-C15: 1.437
C15-C16: 1.529
S2-C17: 1.766
C17:C18: 1.391
C18:C19: 1.391
C19:C20: 1.390
C20:C21: 1.393
C21:C22: 1.388
C16-C5: 1.522
C22:C17: 1.393
C15-C8: 1.549
C13-C10: 1.510

angle: value (degrees)
O1-S2-O3: 122.4
O1-S2-N4: 105.8
O1-S2-C17: 107.7
O3-S2-N4: 107.0
O3-S2-C17: 107.0
N4-S2-C17: 106.0
S2-N4-C5: 120.0
N4-C5-C6: 111.1
N4-C5-C16: 108.5
C6-C5-C16: 110.4
C5-C6-C7: 109.9
C6-C7-C8: 113.2
C7-C8-C9: 113.4
C7-C8-C15: 109.2

O=S(=O)(N[C@H]1CC[C@H]2C[C@@H]3CC[C@H]3O[C@@H]2C1)c1ccccc1:

bond: length (Å)
O1=S2: 1.429
S2=O3: 1.430
S2-N4: 1.639
N4-C5: 1.474
C5-C6: 1.526
C6-C7: 1.525
C7-C8: 1.527
C8-C9: 1.556
C9-C10: 1.513
C10-C11: 1.547
C11-C12: 1.562
C12-C13: 1.534
C13-O14: 1.405
O14-C15: 1.440
C15-C16: 1.515
S2-C17: 1.764
C17:C18: 1.394
C18:C19: 1.387
C19:C20: 1.395
C20:C21: 1.389
C21:C22: 1.392
C16-C5: 1.523
C22:C17: 1.388
C15-C8: 1.541
C13-C10: 1.512

angle: value (degrees)
O1-S2-O3: 121.4
O1-S2-N4: 110.3
O1-S2-C17: 107.5
O3-S2-N4: 105.0
O3-S2-C17: 108.1
N4-S2-C17: 103.1
S2-N4-C5: 121.9
N4-C5-C6: 107.3
N4-C5-C16: 111.8
C6-C5-C16: 109.4
C5-C6-C7: 111.7
C6-C7-C8: 112.7
C7-C8-C9: 111.2
C7-C8-C15: 109.5

O=S(=O)(N[C@H]1CC[C@H]2C[C@H]3CCS[C@]23C[C@H]1CCO)c1ccns1:

bond: length (Å)
O1=S2: 1.423
S2=O3: 1.425
S2-N4: 1.619
N4-C5: 1.476
C5-C6: 1.533
C6-C7: 1.527
C7-C8: 1.519
C8-C9: 1.567
C9-C10: 1.541
C10-C11: 1.508
C11-C12: 1.559
C12-S13: 1.870
S13-C14: 1.820
C14-C15: 1.532
C15-C16: 1.536
C16-C17: 1.532
C17-C18: 1.521
C18-O19: 1.420
S2-C20: 1.752
C20:C21: 1.371
C21:C22: 1.416
C22:N23: 1.321
N23:S24: 1.641
C16-C5: 1.532
S24:C20: 1.704
C14-C8: 1.564
C14-C10: 1.525

angle: value (degrees)
O1-S2-O3: 122.8
O1-S2-N4: 108.0
O1-S2-C20: 106.5
O3-S2-N4: 106.1
O3-S2-C20: 106.5
N4-S2-C20: 105.8
S2-N4-C5: 122.6
N4-C5-C6: 111.0
N4-C5-C16: 109.2
C6-C5-C16: 113.7
C5-C6-C7: 114.4
C6-C7-C8: 114.6
C7-C8-C9: 118.5
C7-C8-C14: 120.4

O=S(=O)(N[C@H]1CC[C@@H]2CC[C@@H]21)C1CCNCC1:

bond: length (Å)
O1=S2: 1.432
S2=O3: 1.432
S2-N4: 1.637
N4-C5: 1.470
C5-C6: 1.531
C6-C7: 1.533
C7-C8: 1.529
C8-C9: 1.549
C9-C10: 1.547
C10-C11: 1.547
S2-C12: 1.780
C12-C13: 1.525
C13-C14: 1.522
C14-N15: 1.457
N15-C16: 1.457
C16-C17: 1.522
C11-C5: 1.527
C17-C12: 1.524
C11-C8: 1.567

angle: value (degrees)
O1-S2-O3: 121.0
O1-S2-N4: 106.6
O1-S2-C12: 107.7
O3-S2-N4: 109.2
O3-S2-C12: 107.0
N4-S2-C12: 104.1
S2-N4-C5: 120.4
N4-C5-C6: 109.0
N4-C5-C11: 112.5
C6-C5-C11: 103.8
C5-C6-C7: 103.5
C6-C7-C8: 104.2
C7-C8-C9: 114.6
C7-C8-C11: 105.9

O=S(=O)(N[C@H]1CC[C@H]2CCC[C@@H]2C1)[C@H]1C[C@@H]1C(F)F:

bond: length (Å)
O1=S2: 1.426
S2=O3: 1.429
S2-N4: 1.613
N4-C5: 1.471
C5-C6: 1.530
C6-C7: 1.529
C7-C8: 1.517
C8-C9: 1.526
C9-C10: 1.551
C10-C11: 1.548
C11-C12: 1.524
C12-C13: 1.518
S2-C14: 1.757
C14-C15: 1.502
C15-C16: 1.497
C16-C17: 1.491
C17-F18: 1.360
C17-F19: 1.363
C13-C5: 1.532
C16-C14: 1.501
C12-C8: 1.526

angle: value (degrees)
O1-S2-O3: 121.8
O1-S2-N4: 106.1
O1-S2-C14: 107.3
O3-S2-N4: 108.1
O3-S2-C14: 106.1
N4-S2-C14: 106.7
S2-N4-C5: 122.5
N4-C5-C6: 110.0
N4-C5-C13: 110.3
C6-C5-C13: 111.9
C5-C6-C7: 112.5
C6-C7-C8: 109.4
C7-C8-C9: 118.7
C7-C8-C12: 111.3

O=S(=O)(N[C@H]1CC[C@H]2CCC[C@@H]2C1)[C@@H]1C[C@H]1C(F)F:

bond: length (Å)
O1=S2: 1.425
S2=O3: 1.429
S2-N4: 1.617
N4-C5: 1.470
C5-C6: 1.531
C6-C7: 1.530
C7-C8: 1.517
C8-C9: 1.524
C9-C10: 1.549
C10-C11: 1.550
C11-C12: 1.525
C12-C13: 1.517
S2-C14: 1.758
C14-C15: 1.501
C15-C16: 1.499
C16-C17: 1.491
C17-F18: 1.364
C17-F19: 1.360
C13-C5: 1.535
C16-C14: 1.499
C12-C8: 1.526

angle: value (degrees)
O1-S2-O3: 122.0
O1-S2-N4: 107.5
O1-S2-C14: 106.8
O3-S2-N4: 106.2
O3-S2-C14: 106.4
N4-S2-C14: 107.1
S2-N4-C5: 122.5
N4-C5-C6: 109.0
N4-C5-C13: 112.2
C6-C5-C13: 111.3
C5-C6-C7: 112.7
C6-C7-C8: 109.4
C7-C8-C9: 118.8
C7-C8-C12: 111.4